## Conformers (computed, gas phase, atoms numbered as in the SMILES, hydrogens last, ±0.4 kJ/mol)

### C=CC/C=C\S[C@H](C=C)CN

conformer: shape, relative energy (kJ/mol)
1: C1-C2-C3-C4 -118°; C2-C3-C4-C5 -129°; C4-C5-S6-C7 149°; C5-S6-C7-C8 64°; S6-C7-C8-C9 -117°, 0.00
2: C1-C2-C3-C4 117°; C2-C3-C4-C5 -88°; C4-C5-S6-C7 -154°; C5-S6-C7-C8 -64°; S6-C7-C8-C9 120°, 1.46
3: C1-C2-C3-C4 -119°; C2-C3-C4-C5 105°; C4-C5-S6-C7 -167°; C5-S6-C7-C8 -69°; S6-C7-C8-C9 117°, 2.97
4: C1-C2-C3-C4 -117°; C2-C3-C4-C5 -128°; C4-C5-S6-C7 149°; C5-S6-C7-C8 63°; S6-C7-C8-C9 -109°, 3.70
5: C1-C2-C3-C4 118°; C2-C3-C4-C5 -117°; C4-C5-S6-C7 179°; C5-S6-C7-C8 -70°; S6-C7-C8-C9 118°, 4.43

### Cc1ccc([SiH2]OC[SiH3])cc1

1: C4-C5-Si6-O7 -136°; C5-Si6-O7-C8 57°; Si6-O7-C8-Si9 -155°, 0.00
2: C4-C5-Si6-O7 -56°; C5-Si6-O7-C8 -61°; Si6-O7-C8-Si9 170°, 0.03
3: C4-C5-Si6-O7 -57°; C5-Si6-O7-C8 -56°; Si6-O7-C8-Si9 143°, 0.39
4: C4-C5-Si6-O7 -129°; C5-Si6-O7-C8 57°; Si6-O7-C8-Si9 101°, 2.79
5: C4-C5-Si6-O7 31°; C5-Si6-O7-C8 -176°; Si6-O7-C8-Si9 177°, 3.38

### CO[C@]1(CCO)C[C@H](Cc2snc(Cl)c2N(C)C)[C@H](F)C1

1: C1-O2-C3-C4 68°; O2-C3-C4-C5 58°; C3-C4-C5-O6 -66°; C4-C5-O6-H29 52°; C7-C8-C9-C10 59°; hydrogen bond O6-H···O2 2.03 Å, 0.00
2: C1-O2-C3-C4 -57°; O2-C3-C4-C5 -57°; C3-C4-C5-O6 -88°; C4-C5-O6-H29 173°; C7-C8-C9-C10 61°, 6.12
3: C1-O2-C3-C4 -70°; O2-C3-C4-C5 -36°; C3-C4-C5-O6 -47°; C4-C5-O6-H29 70°; C7-C8-C9-C10 65°; hydrogen bond O6-H···O2 2.28 Å, 9.94
4: C1-O2-C3-C4 -70°; O2-C3-C4-C5 -36°; C3-C4-C5-O6 -49°; C4-C5-O6-H29 71°; C7-C8-C9-C10 -178°, 10.21
5: C1-O2-C3-C4 -57°; O2-C3-C4-C5 -52°; C3-C4-C5-O6 -179°; C4-C5-O6-H29 -66°; C7-C8-C9-C10 -180°, 11.59

### N[C@](O)(Br)COc1ccccc1

1: H13-N1-C2-O3 167°; N1-C2-O3-H15 172°; N1-C2-C5-O6 -173°; C2-C5-O6-C7 179°; C5-O6-C7-C8 -3°, 0.00
2: H13-N1-C2-O3 71°; N1-C2-O3-H15 167°; N1-C2-C5-O6 -172°; C2-C5-O6-C7 180°; C5-O6-C7-C8 177°, 5.99
3: H13-N1-C2-O3 71°; N1-C2-O3-H15 23°; N1-C2-C5-O6 54°; C2-C5-O6-C7 177°; C5-O6-C7-C8 -176°, 7.26
4: H13-N1-C2-O3 -77°; N1-C2-O3-H15 -35°; N1-C2-C5-O6 -52°; C2-C5-O6-C7 -103°; C5-O6-C7-C8 -163°, 7.94
5: H13-N1-C2-O3 168°; N1-C2-O3-H15 170°; N1-C2-C5-O6 -172°; C2-C5-O6-C7 -174°; C5-O6-C7-C8 105°, 8.24

### NC(=O)c1ccc2nc(N)[nH]c2c1

1: H14-N1-C2-O3 10°; N1-C2-C4-C5 -17°; N8-C9-N10-H18 -141°, 0.00
2: H14-N1-C2-O3 11°; N1-C2-C4-C5 159°; N8-C9-N10-H18 11°, 4.75

### CCCNC(=O)CC1CC1

1: C1-C2-C3-N4 -62°; C2-C3-N4-C5 -81°; C3-N4-C5-O6 -4°; N4-C5-C7-C8 15°; C5-C7-C8-C9 -152°, 0.00
2: C1-C2-C3-N4 179°; C2-C3-N4-C5 -81°; C3-N4-C5-O6 -4°; N4-C5-C7-C8 17°; C5-C7-C8-C9 -154°, 0.21
3: C1-C2-C3-N4 -62°; C2-C3-N4-C5 -75°; C3-N4-C5-O6 -8°; N4-C5-C7-C8 -96°; C5-C7-C8-C9 88°, 3.50
4: C1-C2-C3-N4 178°; C2-C3-N4-C5 -81°; C3-N4-C5-O6 -5°; N4-C5-C7-C8 -116°; C5-C7-C8-C9 86°, 3.58
5: C1-C2-C3-N4 177°; C2-C3-N4-C5 -80°; C3-N4-C5-O6 -3°; N4-C5-C7-C8 123°; C5-C7-C8-C9 -157°, 4.03